Reaction energies, computed (gas phase, 298.15 K, ±4 kJ/mol)

reaction: ΔH (kJ/mol) | Gibbs energy of reaction (kJ/mol)
O=C(O)c1cccc(CC[N+](=O)[O-])c1 + O[N+](=O)[O-] -> O=C(O)c1ccc([N+](=O)[O-])c(CC[N+](=O)[O-])c1 + O: -108.8 | -101.7
O=C(O)c1cccc(CC[N+](=O)[O-])c1 + ClCl -> O=C(O)c1ccc(Cl)c(CC[N+](=O)[O-])c1 + Cl: -123.5 | -120.6
O=C(O)c1cccc(CC[N+](=O)[O-])c1 + C -> CC[N+](=O)[O-] + Cc1cccc(C(=O)O)c1: 11.2 | -3.7
O=C(O)c1cccc(CC[N+](=O)[O-])c1 + ClCl -> O=C(O)c1cccc(CC(Cl)[N+](=O)[O-])c1 + Cl: -105.7 | -102.9
O=C(O)c1cccc(CC[N+](=O)[O-])c1 + O[N+](=O)[O-] -> O=C(O)c1cccc(CC[N+](=O)[O-])c1[N+](=O)[O-] + O: -94.5 | -86.8
O=C(O)c1cccc(CC[N+](=O)[O-])c1 + 3 [H][H] -> NCCc1cccc(C(=O)O)c1 + 2 O: -432.1 | -419.2
O=C(O)c1cccc(CC[N+](=O)[O-])c1 + CN -> CNC(=O)c1cccc(CC[N+](=O)[O-])c1 + O: -24.9 | -22.0
O=C(O)c1cccc(CC[N+](=O)[O-])c1 -> O=[N+]([O-])CCc1ccccc1 + O=C=O: -16.4 | -62.2